**Calculated vibrations (isolated molecules, harmonic)**

NC[C@@]1(Oc2cc3nccnc3cn2)CC[C@H](B(O)O)CC1, C14H19BN4O3:

Harmonic vibrations (cm^-1): 10, 14, 24, 51, 69, 102, 122, 138, 172, 181, 191, 230, 231, 249, 289, 292, 336, 354, 370, 408, 414, 440, 444, 449, 460, 482, 487, 523, 538, 560, 565, 606, 618, 634, 647, 719, 746, 783, 786, 796, 813, 814, 853, 866, 886, 894, 896, 939, 943, 952, 957, 964, 971, 981, 992, 1003, 1030, 1036, 1048, 1075, 1100, 1122, 1155, 1160, 1166, 1173, 1214, 1219, 1231, 1250, 1284, 1299, 1301, 1313, 1318, 1342, 1365, 1375, 1376, 1380, 1387, 1392, 1398, 1402, 1418, 1421, 1445, 1474, 1478, 1487, 1488, 1495, 1501, 1512, 1601, 1614, 1650, 1663, 2951, 3020, 3025, 3029, 3043, 3045, 3076, 3089, 3093, 3098, 3131, 3163, 3176, 3181, 3221, 3504, 3589, 3868, 3871
Zero-point energy: 211.0 kcal/mol
Entropy at 298.15 K (vibrations below 60 cm^-1 counted as 60): 597.5 J/(mol K)
Rotational constants (GHz): 0.430, 0.165, 0.134

NC[C@]1(S(N)(=O)=O)[C@H]2CCN[C@H]21, C6H13N3O2S:

Harmonic vibrations (cm^-1): 64, 81, 100, 162, 210, 220, 232, 272, 290, 322, 351, 383, 421, 446, 477, 532, 596, 624, 669, 714, 772, 809, 834, 863, 869, 893, 897, 941, 952, 992, 1009, 1039, 1068, 1090, 1129, 1140, 1169, 1181, 1202, 1218, 1235, 1274, 1283, 1312, 1326, 1361, 1381, 1397, 1408, 1429, 1477, 1497, 1503, 1516, 1614, 1654, 3005, 3044, 3070, 3110, 3118, 3125, 3152, 3164, 3434, 3503, 3570, 3591, 3595
Zero-point energy: 132.1 kcal/mol
Entropy at 298.15 K (vibrations below 60 cm^-1 counted as 60): 442.4 J/(mol K)
Rotational constants (GHz): 1.261, 0.815, 0.664